Computed deprotonation enthalpies (gas phase, 298.15 K, machine-learned potential, ±0.02 eV)

CC(=O)c1csc(C(F)F)c1

| ion formed | atom | deprotonation enthalpy (eV) |
| --- | --- | --- |
| [CH2-]C(=O)c1csc(C(F)F)c1 | C | 15.453 |

CC(=O)c1csnn1

| ion formed | atom | deprotonation enthalpy (eV) |
| --- | --- | --- |
| [CH2-]C(=O)c1csnn1 | C | 15.393 |

CC(=O)c1n[nH]c(Br)n1

| ion formed | atom | deprotonation enthalpy (eV) |
| --- | --- | --- |
| CC(=O)c1n[n-]c(Br)n1 | N | 14.009 |
| [CH2-]C(=O)c1n[nH]c(Br)n1 | C | 15.634 |

CC(=O)c1nc(Cl)n(C(=O)NC(C)(C)C)n1

| ion formed | atom | deprotonation enthalpy (eV) |
| --- | --- | --- |
| CC(=O)c1nc(Cl)n(C(=O)[N-]C(C)(C)C)n1 | N | 14.703 |
| [CH2-]C(=O)c1nc(Cl)n(C(=O)NC(C)(C)C)n1 | C | 15.378 |

CC(=O)c1nc(O)[nH]c1C(=O)CS(C)(=O)=O

| ion formed | atom | deprotonation enthalpy (eV) |
| --- | --- | --- |
| CC(=O)c1nc([O-])[nH]c1C(=O)CS(C)(=O)=O | O | 13.724 |
| CC(=O)c1nc(O)[n-]c1C(=O)CS(C)(=O)=O | N | 14.106 |
| CC(=O)c1nc(O)[nH]c1C(=O)[CH-]S(C)(=O)=O | C | 14.399 |
| [CH2-]C(=O)c1nc(O)[nH]c1C(=O)CS(C)(=O)=O | C | 14.916 |
| [CH2-]S(=O)(=O)CC(=O)c1[nH]c(O)nc1C(C)=O | C | 15.299 |

CC(=O)c1nc2nncnc2cc1C=NO

| ion formed | atom | deprotonation enthalpy (eV) |
| --- | --- | --- |
| CC(=O)c1nc2nncnc2cc1C=N[O-] | O | 14.358 |
| [CH2-]C(=O)c1nc2nncnc2cc1C=NO | C | 14.991 |